## Electron affinities of radicals (computed, isolated molecules, 298.15 K, machine-learned potential, ±0.5 kcal/mol)

radical           anion              electron affinity (kcal/mol)
C1CC2C[N]CC2C1    C1CC2C[N-]CC2C1    18.8
[NH]CN1CCOC(F)C1  [NH-]CN1CCOC(F)C1  30.2
[S]N1CCOC(Cl)C1   [S-]N1CCOC(Cl)C1   39.4
O=C1[CH]CC(=O)O1  O=C1[CH-]CC(=O)O1  58.3